## Calculated reaction thermochemistry (gas phase, 298.15 K, machine-learned potential, ±3 kJ/mol)

| reaction | type | heat of reaction (kJ/mol) | Gibbs energy of reaction (kJ/mol) |
| --- | --- | --- | --- |
| CSC(N)C(=O)NCN + O = CSC(N)C(=O)O + NCN | hydrolysis of the C(=O)-N bond | 37.7 | 32.4 |
| CSC(N)C(=O)NCN + ClCl = NCNC(=O)C(N)SCCl + Cl | chlorination of a saturated carbon | -102.6 | -100.9 |
| CSC(N)C(=O)NCN + OO = CS(=O)C(N)C(=O)NCN + O | oxidation of the sulfur atom with hydrogen peroxide | -231.4 | -223.8 |